**Conformers, computed (gas phase, atoms numbered as in the SMILES, hydrogens last, ±0.4 kJ/mol)**

CC(=O)OCC(=O)/C=C\CC(N)=O:

conformer	shape	relative energy (kJ/mol)
1	C1-C2-O4-C5 174°; C2-O4-C5-C6 -73°; O4-C5-C6-O7 -3°; C5-C6-C8-C9 -155°; C8-C9-C10-C11 -99°; hydrogen bond N12-H···O7 2.04 Å	0.00
2	C1-C2-O4-C5 -180°; C2-O4-C5-C6 -68°; O4-C5-C6-O7 160°; C5-C6-C8-C9 154°; C8-C9-C10-C11 101°; hydrogen bond N12-H···O7 2.03 Å	2.16
3	C1-C2-O4-C5 174°; C2-O4-C5-C6 -65°; O4-C5-C6-O7 -12°; C5-C6-C8-C9 -136°; C8-C9-C10-C11 112°; hydrogen bond N12-H···O3 2.09 Å	3.38
4	C1-C2-O4-C5 -173°; C2-O4-C5-C6 74°; O4-C5-C6-O7 1°; C5-C6-C8-C9 176°; C8-C9-C10-C11 -175°	9.19

CC(=O)OCC(=O)/C=C/CC1CC1:

conformer	shape	relative energy (kJ/mol)
1	C1-C2-O4-C5 172°; C2-O4-C5-C6 -75°; O4-C5-C6-O7 0°; C5-C6-C8-C9 -1°; C8-C9-C10-C11 -120°	0.00
2	C1-C2-O4-C5 -171°; C2-O4-C5-C6 75°; O4-C5-C6-O7 0°; C5-C6-C8-C9 0°; C8-C9-C10-C11 3°	0.02
3	C1-C2-O4-C5 -172°; C2-O4-C5-C6 74°; O4-C5-C6-O7 1°; C5-C6-C8-C9 180°; C8-C9-C10-C11 120°	0.46
4	C1-C2-O4-C5 172°; C2-O4-C5-C6 -75°; O4-C5-C6-O7 0°; C5-C6-C8-C9 0°; C8-C9-C10-C11 119°	1.33
5	C1-C2-O4-C5 171°; C2-O4-C5-C6 -74°; O4-C5-C6-O7 -1°; C5-C6-C8-C9 179°; C8-C9-C10-C11 -120°	1.62